# Conformers of CO[C@](O)(/C=N\[C@H]1CCCNC1)c1ccccc1C (computed, gas phase, atoms numbered as in the SMILES, hydrogens last, ±0.004 eV)

conformer: shape, relative energy (eV)
1: C1-O2-C3-O4 -67°; O2-C3-O4-H23 -63°; O2-C3-C5-N6 179°; C5-N6-C7-C8 107°; O2-C3-C13-C14 -117°; N6 on C7 equatorial, 0.000
2: C1-O2-C3-O4 49°; O2-C3-O4-H23 -97°; O2-C3-C5-N6 -179°; C5-N6-C7-C8 106°; O2-C3-C13-C14 -116°; N6 on C7 equatorial, 0.184
3: C1-O2-C3-O4 61°; O2-C3-O4-H23 -80°; O2-C3-C5-N6 -58°; C5-N6-C7-C8 126°; O2-C3-C13-C14 -6°; N6 on C7 equatorial, 0.205
4: C1-O2-C3-O4 -45°; O2-C3-O4-H23 93°; O2-C3-C5-N6 67°; C5-N6-C7-C8 108°; O2-C3-C13-C14 10°; N6 on C7 equatorial, 0.270